Computed effects of one substituent (gas phase):

Length of the C:N bond:

substituent: molecule; length of the C:N bond (Å)
- acetoxy: C=Cc1cc(OC(C)=O)on1; 1.314
- benzyl: C=Cc1cc(Cc2ccccc2)on1; 1.313
- methyl: C=Cc1cc(C)on1; 1.313
- phenyl: C=Cc1cc(-c2ccccc2)on1; 1.314
- aminomethyl: C=Cc1cc(CN)on1; 1.314
- tert-butyl: C=Cc1cc(C(C)(C)C)on1; 1.313
- ethyl: C=Cc1cc(CC)on1; 1.313
- methoxycarbonyl: C=Cc1cc(C(=O)OC)on1; 1.317

Length of the C=O bond:

substituent: molecule; length of the C=O bond (Å)
- ethynyl: C#CC(=O)CCOC; 1.212
- hydroxy: COCCC(=O)O; 1.202
- 4-cyanophenyl: COCCC(=O)c1ccc(C#N)cc1; 1.215
- trifluoromethyl: COCCC(=O)C(F)(F)F; 1.200
- chloro: COCCC(=O)Cl; 1.181
- amino: COCCC(N)=O; 1.217
- H: COCCC=O; 1.208
- dimethylamino: COCCC(=O)N(C)C; 1.223

Length of the C=S bond:

substituent: molecule; length of the C=S bond (Å)
- 4-nitrophenyl: CCCC(=S)OCc1ccc([N+](=O)[O-])cc1; 1.630
- H: CCCC(=S)OC; 1.632
- benzyl: CCCC(=S)OCCc1ccccc1; 1.632
- 4-(trifluoromethyl)phenyl: CCCC(=S)OCc1ccc(C(F)(F)F)cc1; 1.631
- methylsulfonyl: CCCC(=S)OCS(C)(=O)=O; 1.628
- carboxy: CCCC(=S)OCC(=O)O; 1.628
- dimethylphosphino: CCCC(=S)OCP(C)C; 1.632
- ethynyl: C#CCOC(=S)CCC; 1.631